# Bond dissociation enthalpies of CC(=O)n1ccc(O)c1 (computed, isolated molecules, 298.15 K, ±2 kJ/mol)

| bond | radicals formed | bond dissociation enthalpy (kJ/mol) |
| --- | --- | --- |
| C-C | [CH3] + O=[C]n1ccc(O)c1 | 377 |
| C-N | C[C]=O + OC1=C[N]C=C1 | 330 |
| C-O | CC(=O)n1c[c]cc1 + [OH] | 476 |
| C-H | [CH2]C(=O)n1ccc(O)c1 + [H] | 411 |
| C-H | CC(=O)n1[c]cc(O)c1 + [H] | 500 |
| C-H | CC(=O)n1c[c]c(O)c1 + [H] | 502 |
| O-H | CC(=O)n1ccc([O])c1 + [H] | 335 |
| C-H | CC(=O)n1[c]c(O)cc1 + [H] | 485 |